Reaction enthalpies from bond strengths (computed, gas phase, 298.15 K, bond dissociation enthalpies in kJ/mol, ±2 kJ/mol)

CCC(C)(C)C=O + hydrogen peroxide, OO -> water, O + CC(C)(C=O)CCO; broken H-C in CCC(C)(C)C=O 423.1, O-O in hydrogen peroxide, OO 209.5; formed H-O in water, O 496.4, C-O in CC(C)(C=O)CCO 396.4; ΔH 632.6 - 892.8 = -260.2 kJ/mol